Proton affinities (calculated, isolated molecules, 298.15 K, from a machine-learned potential, ±0.5 kcal/mol):

**C#CCC(O)C[N+](=O)[O-]**

ion formed	atom	proton affinity (kcal/mol)
C#CCC([OH2+])C[N+](=O)[O-]	O	190.7

**C#CCC(O)S**

ion formed	atom	proton affinity (kcal/mol)
C#CCC(O)[SH2+]	S	190.5
C#CCC([OH2+])S	O	187.9

**C#CCC(O)[SiH3]**

ion formed	atom	proton affinity (kcal/mol)
C#CCC([OH2+])[SiH3]	O	190.5

**C#CCCC(O)CC**

ion formed	atom	proton affinity (kcal/mol)
C#CCCC([OH2+])CC	O	200.7

**C#CCCC(O)CO**

ion formed	atom	proton affinity (kcal/mol)
C#CCCC([OH2+])CO	O	204.3
C#CCCC(O)C[OH2+]	O	202.5

**C=C(C)C(C)O**

ion formed	atom	proton affinity (kcal/mol)
C=C(C)C(C)[OH2+]	O	192.3

**C=C(C)C(O)CC=O**

ion formed	atom	proton affinity (kcal/mol)
C=C(C)C(O)CC=[OH+]	O	201.8
C=C(C)C([OH2+])CC=O	O	201.8

**C=C(C)CC(O)C(N)=O**

ion formed	atom	proton affinity (kcal/mol)
C=C(C)CC(O)C(N)=[OH+]	O	213.5

**C=C(C)CC(O)Cl**

ion formed	atom	proton affinity (kcal/mol)
C=C(C)CC([OH2+])Cl	O	184.6

**C=CC(O)CC**

ion formed	atom	proton affinity (kcal/mol)
C=CC([OH2+])CC	O	192.6

**C=CC(O)CS(C)(=O)=O**

ion formed	atom	proton affinity (kcal/mol)
C=CC(O)CS(C)(=O)=[OH+]	O	203.3